Enthalpies of isomers of C16H18N4O (calculated, isolated molecules, 298.15 K, machine-learned potential, ±1.3 kJ/mol):

isomer,enthalpy above the lowest of these (kJ/mol)
C[C@H]1C[C@H]2C[C@@H](NC(=O)c3ccc4ncnnc4c3)C[C@@H]21,85
C[C@H]1C[C@H]2C[C@@H](NC(=O)c3ccc4ncnnc4c3)C[C@H]21,10
C[C@H]1C[C@H]2C[C@H](NC(=O)c3ccc4ncnnc4c3)C[C@H]21,0
C[C@H]1C[C@H]2C[C@H](NC(=O)c3ccc4ncnnc4c3)C[C@@H]21,85